Reaction enthalpies from bond strengths (calculated, gas phase, 298.15 K, bond dissociation enthalpies in kJ/mol, ±2 kJ/mol)

CC(=O)C(C)CCCN + bromine, BrBr → CC(=O)Br + CC(Br)CCCN: ΔH -55 kJ/mol
  broken: C-C in CC(=O)C(C)CCCN 346, Br-Br in bromine, BrBr 192
  formed: C-Br in CC(=O)Br 290, C-Br in CC(Br)CCCN 303

Cc1cc(CN)nc(Br)n1 + chloromethane, CCl → ethane, CC + NCc1cc(Cl)nc(Br)n1: ΔH 10 kJ/mol
  broken: C-C in Cc1cc(CN)nc(Br)n1 425, C-Cl in chloromethane, CCl 350
  formed: C-C in ethane, CC 377, C-Cl in NCc1cc(Cl)nc(Br)n1 388

CC(=O)OC(C)F + ammonia, N → methylamine, CN + CC(F)OC=O: ΔH 79 kJ/mol
  broken: C-C in CC(=O)OC(C)F 394, N-H in ammonia, N 449
  formed: C-N in methylamine, CN 352, C-H in CC(F)OC=O 412